Effects of one substituent (calculated, isolated molecules, 298.15 K, ±0.5 kcal/mol):

Bond dissociation enthalpy

substituent: molecule; product; bond dissociation enthalpy (kcal/mol)
amino: CC(C)(C)CSCN; CC(C)(C)CS[CH]N + [H]; 89.4
benzyl: CC(C)(C)CSCCc1ccccc1; CC(C)(C)CS[CH]Cc1ccccc1 + [H]; 92.5
acetoxy: CC(=O)OCSCC(C)(C)C; CC(=O)O[CH]SCC(C)(C)C + [H]; 94.8
mercapto: CC(C)(C)CSCS; CC(C)(C)CS[CH]S + [H]; 89.9
acetamido: CC(=O)NCSCC(C)(C)C; CC(=O)N[CH]SCC(C)(C)C + [H]; 91.7
dimethylamino: CN(C)CSCC(C)(C)C; CN(C)[CH]SCC(C)(C)C + [H]; 89.3
methoxy: COCSCC(C)(C)C; CO[CH]SCC(C)(C)C + [H]; 93.3
H: CSCC(C)(C)C; [CH2]SCC(C)(C)C + [H]; 93.2
4-aminophenyl: CC(C)(C)CSCc1ccc(N)cc1; CC(C)(C)CS[CH]c1ccc(N)cc1 + [H]; 83.5
methoxycarbonyl: COC(=O)CSCC(C)(C)C; COC(=O)[CH]SCC(C)(C)C + [H]; 85.8
methyl: CCSCC(C)(C)C; C[CH]SCC(C)(C)C + [H]; 92.4
acetyl: CC(=O)CSCC(C)(C)C; CC(=O)[CH]SCC(C)(C)C + [H]; 85.3
tert-butyl: CC(C)(C)CSCC(C)(C)C; CC(C)(C)[CH]SCC(C)(C)C + [H]; 92.9
aminomethyl: CC(C)(C)CSCCN; CC(C)(C)CS[CH]CN + [H]; 93.1
methylthio: CSCSCC(C)(C)C; CS[CH]SCC(C)(C)C + [H]; 90.0
formyl: CC(C)(C)CSCC=O; CC(C)(C)CS[CH]C=O + [H]; 83.3
ethyl: CCCSCC(C)(C)C; CC[CH]SCC(C)(C)C + [H]; 92.5
carboxy: CC(C)(C)CSCC(=O)O; CC(C)(C)CS[CH]C(=O)O + [H]; 85.2
chloro: CC(C)(C)CSCCl; CC(C)(C)CS[CH]Cl + [H]; 92.0
vinyl: C=CCSCC(C)(C)C; C=C[CH]SCC(C)(C)C + [H]; 81.8
phenyl: CC(C)(C)CSCc1ccccc1; CC(C)(C)CS[CH]c1ccccc1 + [H]; 83.4
carbamoyl: CC(C)(C)CSCC(N)=O; CC(C)(C)CS[CH]C(N)=O + [H]; 88.4
hydroxy: CC(C)(C)CSCO; CC(C)(C)CS[CH]O + [H]; 92.6
isopropyl: CC(C)CSCC(C)(C)C; CC(C)[CH]SCC(C)(C)C + [H]; 92.7
bromo: CC(C)(C)CSCBr; CC(C)(C)CS[CH]Br + [H]; 92.6
ethynyl: C#CCSCC(C)(C)C; C#C[CH]SCC(C)(C)C + [H]; 82.1
fluoro: CC(C)(C)CSCF; CC(C)(C)CS[CH]F + [H]; 95.5
hydroxymethyl: CC(C)(C)CSCCO; CC(C)(C)CS[CH]CO + [H]; 93.9
cyclopropyl: CC(C)(C)CSCC1CC1; CC(C)(C)CS[CH]C1CC1 + [H]; 91.1
nitro: CC(C)(C)CSC[N+](=O)[O-]; CC(C)(C)CS[CH][N+](=O)[O-] + [H]; 89.6
trifluoromethyl: CC(C)(C)CSCC(F)(F)F; CC(C)(C)CS[CH]C(F)(F)F + [H]; 93.5
cyano: CC(C)(C)CSCC#N; CC(C)(C)CS[CH]C#N + [H]; 83.6
methylsulfonyl: CC(C)(C)CSCS(C)(=O)=O; CC(C)(C)CS[CH]S(C)(=O)=O + [H]; 93.1

H: C=C(C)C(=O)CCC=O; [CH2]C(=O)C(=C)C + [CH2]C=O; 78.9
4-pyridyl: C=C(C)C(=O)CCC(=O)c1ccncc1; [CH2]C(=O)C(=C)C + [CH2]C(=O)c1ccncc1; 80.4
chloro: C=C(C)C(=O)CCC(=O)Cl; [CH2]C(=O)C(=C)C + [CH2]C(=O)Cl; 81.5
4-aminophenyl: C=C(C)C(=O)CCC(=O)c1ccc(N)cc1; [CH2]C(=O)C(=C)C + [CH2]C(=O)c1ccc(N)cc1; 80.6
4-methoxyphenyl: C=C(C)C(=O)CCC(=O)c1ccc(OC)cc1; [CH2]C(=O)C(=C)C + [CH2]C(=O)c1ccc(OC)cc1; 80.7
carboxy: C=C(C)C(=O)CCC(=O)C(=O)O; [CH2]C(=O)C(=C)C + [CH2]C(=O)C(=O)O; 78.9

Deprotonation enthalpy

substituent: molecule; product; deprotonation enthalpy (kcal/mol)
acetyl: CC(=O)CC(C)C(N)=O; CC(=O)[CH-]C(C)C(N)=O; 349.8
carboxy: CC(CC(=O)O)C(N)=O; CC([CH-]C(=O)O)C(N)=O; 353.8
carbamoyl: CC(CC(N)=O)C(N)=O; CC([CH-]C(N)=O)C(N)=O; 359.6
methylsulfonyl: CC(CS(C)(=O)=O)C(N)=O; CC([CH-]S(C)(=O)=O)C(N)=O; 356.7
nitro: CC(C[N+](=O)[O-])C(N)=O; CC([CH-][N+](=O)[O-])C(N)=O; 340.6
methoxycarbonyl: COC(=O)CC(C)C(N)=O; COC(=O)[CH-]C(C)C(N)=O; 357.0
cyano: CC(CC#N)C(N)=O; CC([CH-]C#N)C(N)=O; 361.9
formyl: CC(CC=O)C(N)=O; CC([CH-]C=O)C(N)=O; 346.8